Conformers, computed (isolated molecules, atoms numbered as in the SMILES, hydrogens last, from a machine-learned potential, ±0.1 kcal/mol)

O=C(N[C@@H]1CC[C@@]23NCNC[C@@H]2C[C@@H](NO)C[C@H]3N1)c1ncno1

conformer,shape,ΔE (kcal/mol)
1,O1-C2-N3-C4 -3°; C2-N3-C4-C5 -93°; C13-C14-N15-O16 173°; C14-N15-O16-H42 126°; O1-C2-C20-N21 177°,0.00
2,O1-C2-N3-C4 5°; C2-N3-C4-C5 -145°; C13-C14-N15-O16 -77°; C14-N15-O16-H42 128°; O1-C2-C20-N21 -178°,0.42
3,O1-C2-N3-C4 -5°; C2-N3-C4-C5 67°; C13-C14-N15-O16 170°; C14-N15-O16-H42 123°; O1-C2-C20-N21 177°; hydrogen bond N19-H···O1 2.29 Å,0.67
4,O1-C2-N3-C4 3°; C2-N3-C4-C5 -169°; C13-C14-N15-O16 53°; C14-N15-O16-H42 130°; O1-C2-C20-N21 2°,0.99
5,O1-C2-N3-C4 -3°; C2-N3-C4-C5 69°; C13-C14-N15-O16 -56°; C14-N15-O16-H42 -123°; O1-C2-C20-N21 -179°; hydrogen bond N19-H···O1 2.21 Å,1.26

O=C(N[C@@H]1CC[C@@]23NCNC[C@H]2C[C@H](NO)C[C@@H]3N1)c1ncno1

conformer,shape,ΔE (kcal/mol)
1,O1-C2-N3-C4 -2°; C2-N3-C4-C5 -86°; C13-C14-N15-O16 78°; C14-N15-O16-H42 -129°; O1-C2-C20-N21 178°,0.00
2,O1-C2-N3-C4 4°; C2-N3-C4-C5 -167°; C13-C14-N15-O16 -173°; C14-N15-O16-H42 -124°; O1-C2-C20-N21 -176°,0.62
3,O1-C2-N3-C4 -2°; C2-N3-C4-C5 -86°; C13-C14-N15-O16 -173°; C14-N15-O16-H42 -125°; O1-C2-C20-N21 179°,1.25
4,O1-C2-N3-C4 -4°; C2-N3-C4-C5 -86°; C13-C14-N15-O16 77°; C14-N15-O16-H42 -129°; O1-C2-C20-N21 1°,2.35
5,O1-C2-N3-C4 -5°; C2-N3-C4-C5 62°; C13-C14-N15-O16 -69°; C14-N15-O16-H42 126°; O1-C2-C20-N21 177°,3.76

O=C(N[C@@H]1CC[C@]23NCNC[C@@H]2C[C@@H](NO)C[C@H]3N1)c1ncno1

conformer,shape,ΔE (kcal/mol)
1,O1-C2-N3-C4 -3°; C2-N3-C4-C5 23°; C13-C14-N15-O16 -172°; C14-N15-O16-H42 -125°; O1-C2-C20-N21 -178°,0.00
2,O1-C2-N3-C4 0°; C2-N3-C4-C5 -177°; C13-C14-N15-O16 -56°; C14-N15-O16-H42 -124°; O1-C2-C20-N21 -2°,0.67
3,O1-C2-N3-C4 9°; C2-N3-C4-C5 -70°; C13-C14-N15-O16 -172°; C14-N15-O16-H42 -126°; O1-C2-C20-N21 -2°,0.97
4,O1-C2-N3-C4 0°; C2-N3-C4-C5 37°; C13-C14-N15-O16 -172°; C14-N15-O16-H42 -126°; O1-C2-C20-N21 179°; hydrogen bond N3-H···N21 2.28 Å,2.14
5,O1-C2-N3-C4 2°; C2-N3-C4-C5 -80°; C13-C14-N15-O16 51°; C14-N15-O16-H42 127°; O1-C2-C20-N21 -179°,2.34

COC(=O)c1nc(CC[C@@H]2NCN[C@@H]2C=O)c2ccnnc2n1

conformer,shape,ΔE (kcal/mol)
1,C1-O2-C3-O4 -1°; O2-C3-C5-N6 153°; N6-C7-C8-C9 88°; C7-C8-C9-C10 174°; C8-C9-C10-N11 -68°; hydrogen bond N13-H···O16 2.19 Å,0.00
2,C1-O2-C3-O4 1°; O2-C3-C5-N6 -142°; N6-C7-C8-C9 -104°; C7-C8-C9-C10 53°; C8-C9-C10-N11 -74°; hydrogen bond N13-H···O16 2.24 Å,0.39
3,C1-O2-C3-O4 -1°; O2-C3-C5-N6 165°; N6-C7-C8-C9 101°; C7-C8-C9-C10 160°; C8-C9-C10-N11 -66°,0.65
4,C1-O2-C3-O4 1°; O2-C3-C5-N6 -152°; N6-C7-C8-C9 -3°; C7-C8-C9-C10 -71°; C8-C9-C10-N11 -65°,0.71
5,C1-O2-C3-O4 0°; O2-C3-C5-N6 -37°; N6-C7-C8-C9 93°; C7-C8-C9-C10 180°; C8-C9-C10-N11 -65°; hydrogen bond N13-H···O16 2.19 Å,0.90

C(=C/[C@@H]1C[C@H]1Oc1ccccc1)/c1cccs1

conformer,shape,ΔE (kcal/mol)
1,C1-C2-C3-C4 177°; C4-C5-O6-C7 -83°; C5-O6-C7-C8 -179°; C2-C1-C13-C14 -23°,0.00
2,C1-C2-C3-C4 -177°; C4-C5-O6-C7 144°; C5-O6-C7-C8 2°; C2-C1-C13-C14 20°,0.06
3,C1-C2-C3-C4 128°; C4-C5-O6-C7 -86°; C5-O6-C7-C8 2°; C2-C1-C13-C14 14°,0.35
4,C1-C2-C3-C4 -61°; C4-C5-O6-C7 149°; C5-O6-C7-C8 1°; C2-C1-C13-C14 -17°,1.04
5,C1-C2-C3-C4 -52°; C4-C5-O6-C7 -83°; C5-O6-C7-C8 -178°; C2-C1-C13-C14 -23°,1.25

C(=C\[C@@H]1C[C@H]1Oc1ccccc1)/c1cccs1

conformer,shape,ΔE (kcal/mol)
1,C1-C2-C3-C4 -152°; C4-C5-O6-C7 150°; C5-O6-C7-C8 -4°; C2-C1-C13-C14 180°,0.00
2,C1-C2-C3-C4 -151°; C4-C5-O6-C7 150°; C5-O6-C7-C8 176°; C2-C1-C13-C14 6°,1.22
3,C1-C2-C3-C4 99°; C4-C5-O6-C7 -83°; C5-O6-C7-C8 -178°; C2-C1-C13-C14 -177°,2.07
4,C1-C2-C3-C4 23°; C4-C5-O6-C7 152°; C5-O6-C7-C8 177°; C2-C1-C13-C14 15°,2.22